Tautomers (computed, isolated molecules, 298.15 K, ±0.3 to 0.7 kcal/mol)

tautomer A	tautomer B	ΔH (A to B) (kcal/mol)	ΔG (A to B) (kcal/mol)
O=CC1C=CC(c2ccccc2)=N1	O=Cc1ccc(-c2ccccc2)[nH]1	-22.3	-21.7
OC=C1C=CC(c2ccccc2)=N1	O=Cc1ccc(-c2ccccc2)[nH]1	-14.2	-14.5
C=CCSC=C(O)O	C=CCSCC(=O)O	-20.9	-20.4
CS(=O)(=O)COC(O)=C(N)Br	CS(=O)(=O)COC(=O)C(N)Br	-27.5	-27.8
CS(=O)(=O)COC(O)C(=N)Br	CS(=O)(=O)COC(=O)C(N)Br	-18.6	-18.8
CC(O)CC=C(O)O	CC(O)CCC(=O)O	-26.8	-26.0
O=S(=O)(NC=CO)c1cccc(C2CC2)c1	O=CCNS(=O)(=O)c1cccc(C2CC2)c1	-4.2	-4.7
CC(C)CCC=O	CC(C)CC=CO	7.8	8.1
CC(CN)CC=CO	CC(CN)CCC=O	-8.7	-7.8
COCCN(C)C(=O)C=CO	COCCN(C)C(=O)CC=O	2.2	1.0
COCCN(C)C(O)=CC=O	COCCN(C)C(=O)CC=O	0.0	-1.4
COC1=CCON1	COC1=NOCC1	-19.5	-19.4
OC(O)=Cc1cccnc1C(F)F	O=C(O)Cc1cccnc1C(F)F	-21.1	-21.1
C=C(O)c1cccc(C=CC)c1	CC=Cc1cccc(C(C)=O)c1	-12.4	-12.8
CN(CC(F)F)C(O)=Cc1ccc(N)cc1	CN(CC(F)F)C(=O)Cc1ccc(N)cc1	-20.7	-20.9